Computed heats of reaction (gas phase, 298.15 K, ±0.7 kcal/mol):

reaction,type,ΔH (kcal/mol),ΔG (kcal/mol),log10 K
Fc1ccc(C2CCC2C2CCC2)cc1 + [H][H] → CC(c1ccc(F)cc1)C(C)C1CCC1,opening of the four-membered ring with hydrogen,-33.0,-24.9,18.3
N#CC1CCC1 + C → C#N + CC1CCC1,exchange of groups with methane,9.9,9.6,-7.1
N#CC1CCC1c1ccccc1 + ClCl → N#CC1CCC1(Cl)c1ccccc1 + Cl,chlorination of a saturated carbon,-29.1,-28.3,20.8
N#Cc1ccc(C2CCC2)cc1 + ClCl → N#Cc1ccc(C2CC(Cl)C2)cc1 + Cl,chlorination of a saturated carbon,-31.8,-31.1,22.8
N#Cc1ccc(C2CCC2CCl)cc1 + O → N#Cc1ccc(C2CCC2CO)cc1 + Cl,exchange of chlorine for hydroxyl,6.9,7.1,-5.2
NC(=O)C1CCC1C=O + NO → NC(=O)C1CCC1C=NO + O,oxime formation,-13.1,-11.5,8.4
NC(=O)C1CCC1N + O → N + NC1CCC1C(=O)O,hydrolysis of the C(=O)-N bond,2.4,2.3,-1.7
NC(=O)C1CCC1c1cccs1 + O → N + O=C(O)C1CCC1c1cccs1,hydrolysis of the C(=O)-N bond,1.7,1.9,-1.4